**Computed conformers (gas phase, atoms numbered as in the SMILES, hydrogens last, from a machine-learned potential, ±0.4 kJ/mol)**

C=CCC/C(CCl)=N\O:

conformer  shape                                                                                        energy above the lowest (kJ/mol)
1          C1-C2-C3-C4 115°; C2-C3-C4-C5 -65°; C3-C4-C5-C6 100°; C4-C5-C6-Cl7 64°; C5-N8-O9-H19 -177°   0.00
2          C1-C2-C3-C4 7°; C2-C3-C4-C5 63°; C3-C4-C5-C6 42°; C4-C5-C6-Cl7 59°; C5-N8-O9-H19 179°        0.53
3          C1-C2-C3-C4 118°; C2-C3-C4-C5 179°; C3-C4-C5-C6 -106°; C4-C5-C6-Cl7 60°; C5-N8-O9-H19 178°   2.34
4          C1-C2-C3-C4 -117°; C2-C3-C4-C5 -177°; C3-C4-C5-C6 96°; C4-C5-C6-Cl7 66°; C5-N8-O9-H19 -178°  2.76
5          C1-C2-C3-C4 0°; C2-C3-C4-C5 -178°; C3-C4-C5-C6 97°; C4-C5-C6-Cl7 66°; C5-N8-O9-H19 -178°     3.36

C=CCC/C(F)=N/O:

conformer  shape                                                                     energy above the lowest (kJ/mol)
1          C1-C2-C3-C4 -115°; C2-C3-C4-C5 63°; C3-C4-C5-F6 60°; C5-N7-O8-H16 -179°   0.00
2          C1-C2-C3-C4 117°; C2-C3-C4-C5 176°; C3-C4-C5-F6 -63°; C5-N7-O8-H16 -180°  0.70
3          C1-C2-C3-C4 118°; C2-C3-C4-C5 -180°; C3-C4-C5-F6 63°; C5-N7-O8-H16 180°   0.74
4          C1-C2-C3-C4 123°; C2-C3-C4-C5 64°; C3-C4-C5-F6 61°; C5-N7-O8-H16 180°     1.16
5          C1-C2-C3-C4 -4°; C2-C3-C4-C5 -69°; C3-C4-C5-F6 -54°; C5-N7-O8-H16 180°    2.24

C=CCC/C(F)=N\O:

conformer  shape                                                                      energy above the lowest (kJ/mol)
1          C1-C2-C3-C4 -115°; C2-C3-C4-C5 63°; C3-C4-C5-F6 68°; C5-N7-O8-H16 179°     0.00
2          C1-C2-C3-C4 -118°; C2-C3-C4-C5 -179°; C3-C4-C5-F6 -79°; C5-N7-O8-H16 179°  0.61
3          C1-C2-C3-C4 115°; C2-C3-C4-C5 175°; C3-C4-C5-F6 -76°; C5-N7-O8-H16 179°    0.79
4          C1-C2-C3-C4 123°; C2-C3-C4-C5 65°; C3-C4-C5-F6 68°; C5-N7-O8-H16 180°      1.38
5          C1-C2-C3-C4 115°; C2-C3-C4-C5 -61°; C3-C4-C5-F6 98°; C5-N7-O8-H16 -178°    1.44

C=CCC/C([SiH3])=N\O:

conformer  shape                                                                       energy above the lowest (kJ/mol)
1          C1-C2-C3-C4 -119°; C2-C3-C4-C5 -178°; C3-C4-C5-Si6 -98°; C5-N7-O8-H19 178°  0.00
2          C1-C2-C3-C4 117°; C2-C3-C4-C5 -63°; C3-C4-C5-Si6 105°; C5-N7-O8-H19 -178°   0.45
3          C1-C2-C3-C4 118°; C2-C3-C4-C5 179°; C3-C4-C5-Si6 -98°; C5-N7-O8-H19 178°    0.57
4          C1-C2-C3-C4 -1°; C2-C3-C4-C5 -180°; C3-C4-C5-Si6 97°; C5-N7-O8-H19 -178°    1.26

CC#C/C(CC(C)(C)C)=N/O:

conformer  shape                                                     energy above the lowest (kJ/mol)
1          C3-C4-C5-C6 -86°; C4-C5-C6-C7 -180°; C4-N10-O11-H26 178°  0.00
2          C3-C4-C5-C6 86°; C4-C5-C6-C7 -62°; C4-N10-O11-H26 -178°   0.02

CC#C/C(CC(C)(C)C)=N\O:

conformer  shape                                                      energy above the lowest (kJ/mol)
1          C3-C4-C5-C6 -81°; C4-C5-C6-C7 -179°; C4-N10-O11-H26 -179°  0.00
2          C3-C4-C5-C6 -82°; C4-C5-C6-C7 -61°; C4-N10-O11-H26 -179°   0.07
3          C3-C4-C5-C6 82°; C4-C5-C6-C7 64°; C4-N10-O11-H26 0°        4.64